# Bond lengths and angles of CN(C)c1nnccc1Oc1cncnc1Cl, calculated (gas phase, atoms numbered as in the SMILES, hydrogens last)

| bond | length (Å) |
| --- | --- |
| C1-N2 | 1.460 |
| N2-C3 | 1.456 |
| N2-C4 | 1.383 |
| C4:N5 | 1.334 |
| N5:N6 | 1.334 |
| N6:C7 | 1.323 |
| C7:C8 | 1.398 |
| C8:C9 | 1.366 |
| C9-O10 | 1.377 |
| O10-C11 | 1.364 |
| C11:C12 | 1.387 |
| C12:N13 | 1.334 |
| N13:C14 | 1.328 |
| C14:N15 | 1.335 |
| N15:C16 | 1.317 |
| C16-Cl17 | 1.720 |
| C9:C4 | 1.417 |
| C16:C11 | 1.394 |

| angle | value (degrees) |
| --- | --- |
| C1-N2-C3 | 112.0 |
| C1-N2-C4 | 117.1 |
| C3-N2-C4 | 115.9 |
| N2-C4-N5 | 117.8 |
| N2-C4-C9 | 121.6 |
| N5-C4-C9 | 120.4 |
| C4-N5-N6 | 121.4 |
| N5-N6-C7 | 119.4 |
| N6-C7-C8 | 123.1 |
| C7-C8-C9 | 117.3 |
| C8-C9-O10 | 118.8 |
| C8-C9-C4 | 118.3 |
| O10-C9-C4 | 122.9 |
| C9-O10-C11 | 117.9 |